Isomers, computed (isolated molecules, 298.15 K)

**C8H10O (±0.8 kJ/mol)**

isomer	ΔH relative to the lowest isomer listed (kJ/mol)
C#CCC(=C)/C=C/CO	0
C#CCC(=C)/C=C\CO	17

**C10H14O2S (±2 kJ/mol)**

isomer	ΔH relative to the lowest isomer listed (kJ/mol)
Cc1cccc(CCS(C)(=O)=O)c1	0
CC(C)CSC(=O)Cc1ccco1	39
C=C[C@H](S/C=C/C(=O)O)C1CCC1	125
C=CC(Cc1cccs1)(OC)OC	151
C#CC[C@H](C=C)OC/C=C/[S@@](C)=O	406

**C11H16N2S (±3 kJ/mol)**

isomer	ΔH relative to the lowest isomer listed (kJ/mol)
Cc1ccc(NC(=S)NC(C)C)cc1	0
CC(C)NC(=S)NCc1ccccc1	12
C1CC[C@H]2Cc3nnsc3C[C@@H]2CC1	94
CN(c1ccccc1)[C@H]1NCCCS1	104
CSN1CCN(c2ccccc2)CC1	134

**C11H14O2S (±1 kJ/mol)**

isomer	ΔH relative to the lowest isomer listed (kJ/mol)
CC(C)[C@H]1C(=O)OC[C@@H]1c1cccs1	0
CC(C)[C@H]1C(=O)OC[C@H]1c1cccs1	7